Distorted molecules: calculated positions (Å) and forces (kcal/mol/Å, ±0.2); atoms in the order of the SMILES, hydrogens last

C=CO[C@H](/C=C/Cc1ccccc1)[S@@](C)=O:

Energy above the relaxed shape: 34.9 kcal/mol

Positions:
C1 2.111 2.472 -3.217
C2 2.937 1.332 -3.119
O3 2.631 0.236 -2.465
C4 1.285 0.002 -2.105
C5 0.905 0.738 -0.924
C6 -0.380 0.821 -0.461
C7 -0.666 1.381 0.856
C8 -1.538 0.382 1.697
C9 -1.631 -0.977 1.364
C10 -2.344 -1.806 2.136
C11 -2.992 -1.356 3.369
C12 -2.810 -0.057 3.687
C13 -2.049 0.836 2.861
S14 1.028 -1.870 -2.077
C15 2.143 -2.150 -0.644
O16 -0.305 -2.077 -1.605
H17 2.546 3.367 -3.706
H18 1.065 2.446 -2.948
H19 3.936 1.458 -3.410
H20 0.636 0.297 -2.939
H21 1.695 0.865 -0.174
H22 -1.208 0.580 -1.126
H23 0.165 1.674 1.452
H24 -1.371 2.265 0.747
H25 -1.282 -1.249 0.462
H26 -2.539 -2.841 1.840
H27 -3.512 -2.087 3.976
H28 -3.327 0.281 4.630
H29 -2.104 1.827 3.185
H30 3.182 -1.690 -0.827
H31 1.689 -1.608 0.244
H32 2.195 -3.246 -0.577

Forces:
C1 47.2 -46.6 -15.0
C2 -73.1 114.1 2.8
O3 6.1 -55.5 8.4
C4 -3.8 10.7 -42.3
C5 -29.9 -20.1 57.8
C6 47.1 12.6 -36.2
C7 -83.0 -2.9 14.4
C8 47.2 20.5 -16.4
C9 -18.1 50.4 33.5
C10 -52.3 -36.9 57.3
C11 35.8 -37.4 -55.9
C12 -11.9 34.8 33.8
C13 -52.3 -42.9 39.8
S14 81.1 25.9 -3.3
C15 16.3 26.2 2.0
O16 -63.4 -9.9 21.2
H17 -11.4 -18.9 8.3
H18 3.3 4.8 2.4
H19 30.2 -11.5 -6.7
H20 0.2 -4.5 -2.1
H21 -2.7 8.0 -9.2
H22 1.9 -0.8 4.7
H23 20.1 4.2 2.5
H24 23.9 -15.4 0.7
H25 31.3 -30.1 -65.5
H26 7.5 7.9 0.2
H27 -2.3 7.3 -0.8
H28 19.5 1.8 -26.0
H29 12.3 36.2 1.2
H30 -36.0 -19.0 0.1
H31 8.6 -24.4 -22.3
H32 0.9 11.2 10.5

Bond to hydrogen, length, relaxed length, force on H away from its neighbour:
C1–H17 1.109 1.078 -23.4
C1–H18 1.080 1.079 -2.7
C2–H19 1.048 1.079 29.3
C4–H20 1.097 1.094 0.3
C5–H21 1.097 1.085 -7.3
C6–H22 1.089 1.085 -4.1
C7–H23 1.064 1.093 18.3
C7–H24 1.136 1.093 -26.9
C9–H25 1.005 1.083 77.8
C10–H26 1.094 1.082 -8.9
C11–H27 1.083 1.081 -4.3
C12–H28 1.127 1.080 -30.2
C13–H29 1.044 1.082 34.1
C15–H30 1.151 1.088 -40.1
C15–H31 1.135 1.087 -32.5
C15–H32 1.099 1.087 -10.5

O=C(O)[C@H]1N[C@H]1Cc1ccccc1:

Energy above the relaxed shape: 36.9 kcal/mol

Positions:
O1 -2.597 -1.253 0.937
C2 -2.573 -0.298 0.198
O3 -2.878 -0.084 -1.039
C4 -2.133 1.065 0.571
N5 -2.040 1.388 2.002
C6 -0.808 1.236 1.241
C7 0.143 0.090 1.486
C8 0.999 -0.174 0.275
C9 0.713 -1.236 -0.581
C10 1.476 -1.452 -1.723
C11 2.538 -0.606 -2.024
C12 2.834 0.454 -1.174
C13 2.070 0.666 -0.032
H14 -3.223 -1.272 -1.252
H15 -2.497 1.853 -0.069
H16 -2.215 0.523 2.510
H17 -0.322 2.180 1.028
H18 -0.416 -0.805 1.753
H19 0.772 0.355 2.338
H20 -0.109 -1.900 -0.345
H21 1.244 -2.282 -2.375
H22 3.132 -0.774 -2.910
H23 3.662 1.112 -1.397
H24 2.311 1.488 0.631

Forces:
O1 -10.8 -13.9 -26.1
C2 31.1 69.6 52.2
O3 -63.3 -181.5 -68.9
C4 14.5 9.8 35.9
N5 1.8 3.5 2.8
C6 -2.4 0.7 -0.7
C7 0.1 0.6 -0.1
C8 0.1 0.1 1.0
C9 -0.3 0.3 -0.1
C10 0.4 0.0 -0.2
C11 -0.3 -0.3 -0.1
C12 -0.1 0.1 0.0
C13 0.0 -0.1 -0.2
H14 27.5 110.6 2.4
H15 0.5 0.4 2.2
H16 0.1 0.5 -0.4
H17 0.6 0.4 0.4
H18 0.2 0.0 0.0
H19 0.2 -0.3 0.1
H20 0.1 -0.2 0.2
H21 0.0 -0.2 -0.3
H22 0.1 0.0 0.0
H23 0.2 0.1 0.0
H24 -0.1 -0.1 0.0

Bond to hydrogen, length, relaxed length, force on H away from its neighbour:
O3–H14 1.255 0.965 -112.6
C4–H15 1.078 1.078 -1.2
N5–H16 1.018 1.018 -0.6
C6–H17 1.083 1.083 0.5
C7–H18 1.088 1.088 -0.1
C7–H19 1.092 1.092 0.1
C9–H20 1.083 1.083 0.1
C10–H21 1.081 1.081 0.3
C11–H22 1.080 1.080 0.1
C12–H23 1.081 1.081 0.2
C13–H24 1.083 1.083 -0.1